Conformers (calculated, gas phase, atoms numbered as in the SMILES, hydrogens last, ±0.4 kJ/mol)

O=C=COC(F)(F)F:

{"conformer": "1", "shape": "C2-C3-O4-C5 -100°; C3-O4-C5-F6 64°", "energy_above_the_lowest_kj_per_mol": 0.00}
{"conformer": "2", "shape": "C2-C3-O4-C5 -1°; C3-O4-C5-F6 60°", "energy_above_the_lowest_kj_per_mol": 15.16}

CP(C)/C=C/B(O)O:

{"conformer": "1", "shape": "C1-P2-C4-C5 125°; C4-C5-B6-O7 179°; C5-B6-O7-H17 0°; C5-B6-O8-H18 179°", "energy_above_the_lowest_kj_per_mol": 0.00}
{"conformer": "2", "shape": "C1-P2-C4-C5 125°; C4-C5-B6-O7 178°; C5-B6-O7-H17 180°; C5-B6-O8-H18 -1°", "energy_above_the_lowest_kj_per_mol": 0.98}
{"conformer": "3", "shape": "C1-P2-C4-C5 129°; C4-C5-B6-O7 -179°; C5-B6-O7-H17 0°; C5-B6-O8-H18 -180°", "energy_above_the_lowest_kj_per_mol": 2.93}

CP(C)/C=C\B(O)O:

{"conformer": "1", "shape": "C1-P2-C4-C5 126°; C4-C5-B6-O7 1°; C5-B6-O7-H17 0°; C5-B6-O8-H18 -180°", "energy_above_the_lowest_kj_per_mol": 0.00}
{"conformer": "2", "shape": "C1-P2-C4-C5 -179°; C4-C5-B6-O7 163°; C5-B6-O7-H17 179°; C5-B6-O8-H18 175°", "energy_above_the_lowest_kj_per_mol": 30.64}

CS(=O)(=O)/C=C/B(O)O:

{"conformer": "1", "shape": "C1-S2-C5-C6 -117°; C5-C6-B7-O8 174°; C6-B7-O8-H15 -1°; C6-B7-O9-H16 179°", "energy_above_the_lowest_kj_per_mol": 0.00}
{"conformer": "2", "shape": "C1-S2-C5-C6 113°; C5-C6-B7-O8 153°; C6-B7-O8-H15 -180°; C6-B7-O9-H16 -6°", "energy_above_the_lowest_kj_per_mol": 4.62}
{"conformer": "3", "shape": "C1-S2-C5-C6 116°; C5-C6-B7-O8 -176°; C6-B7-O8-H15 180°; C6-B7-O9-H16 -180°", "energy_above_the_lowest_kj_per_mol": 10.43}

CS(=O)(=O)/C=C\B(O)O:

{"conformer": "1", "shape": "C1-S2-C5-C6 75°; C5-C6-B7-O8 20°; C6-B7-O8-H15 4°; C6-B7-O9-H16 -180°; hydrogen bond O8-H···O4 1.77 Å", "energy_above_the_lowest_kj_per_mol": 0.00}
{"conformer": "2", "shape": "C1-S2-C5-C6 -96°; C5-C6-B7-O8 84°; C6-B7-O8-H15 178°; C6-B7-O9-H16 17°", "energy_above_the_lowest_kj_per_mol": 11.31}
{"conformer": "3", "shape": "C1-S2-C5-C6 69°; C5-C6-B7-O8 26°; C6-B7-O8-H15 3°; C6-B7-O9-H16 0°; hydrogen bond O8-H···O4 1.81 Å", "energy_above_the_lowest_kj_per_mol": 14.35}

C[S@@](=O)/C=C/B(O)O:

{"conformer": "1", "shape": "C1-S2-C4-C5 -119°; C4-C5-B6-O7 -179°; C5-B6-O7-H14 0°; C5-B6-O8-H15 179°", "energy_above_the_lowest_kj_per_mol": 0.00}
{"conformer": "2", "shape": "C1-S2-C4-C5 -116°; C4-C5-B6-O7 21°; C5-B6-O7-H14 5°; C5-B6-O8-H15 -180°", "energy_above_the_lowest_kj_per_mol": 7.33}
{"conformer": "3", "shape": "C1-S2-C4-C5 115°; C4-C5-B6-O7 -179°; C5-B6-O7-H14 1°; C5-B6-O8-H15 -179°", "energy_above_the_lowest_kj_per_mol": 12.31}